Computed bonds broken and formed (gas phase, 298.15 K, bond dissociation enthalpies in kJ/mol, from a machine-learned potential, ±2 kJ/mol)

Cc1ccc(CN)cc1 + Cl -> CCl + NCc1ccccc1
Broken: C-C in Cc1ccc(CN)cc1 431.9, Cl-H in Cl 431.1
Formed: C-Cl in CCl 349.7, C-H in NCc1ccccc1 471.9
ΔH = 863.0 - 821.6 = 41.4 kJ/mol

N#CCN + C -> CN + CC#N
Broken: N-C in N#CCN 325.7, C-H in C 438.0
Formed: N-C in CN 352.4, C-H in CC#N 403.1
ΔH = 763.7 - 755.5 = 8.2 kJ/mol

N#Cc1ccc(CN)cc1 + OO -> N#CO + NCc1ccc(O)cc1
Broken: C-C in N#Cc1ccc(CN)cc1 562.5, O-O in OO 209.5
Formed: C-O in N#CO 491.9, C-O in NCc1ccc(O)cc1 466.0
ΔH = 772.0 - 957.9 = -185.9 kJ/mol